Calculated positions (Å), a relaxed molecule. Atoms in the order of the SMILES, hydrogens last

{"atoms": ["C", "C", "O", "N", "C", "C", "N", "O", "H", "H", "H", "H", "H", "H", "H", "H"],
 "positions": [[0.638, 0.069, 2.476], [0.516, -0.683, 1.175], [0.343, -1.888, 1.136], [0.641, 0.07, 0.046], [0.406, -0.525, -1.252], [-1.049, -0.506, -1.638], [-1.725, 0.549, -1.874], [-0.922, 1.698, -1.716], [-0.266, -0.1, 3.056], [1.474, -0.341, 3.034], [0.787, 1.139, 2.339], [0.558, 1.069, 0.115], [0.759, -1.551, -1.211], [0.979, 0.025, -1.996], [-1.611, -1.425, -1.73], [-1.529, 2.402, -1.958]]}

Bonds of each atom but hydrogen, with their lengths:
C1: C2 1.508, H9 1.087, H10 1.086, H11 1.089
C2: C1 1.508, O3 1.218, N4 1.363
O3: C2 1.218
N4: C2 1.363, C5 1.447, H12 1.005
C5: N4 1.447, C6 1.505, H13 1.086, H14 1.088
C6: C5 1.505, N7 1.275, H15 1.081
N7: C6 1.275, O8 1.411
O8: N7 1.411, H16 0.961

Double bonds: C2=O3, C6=N7

SMILES: CC(=O)NC/C=N\O